Conformers (calculated, isolated molecules, atoms numbered as in the SMILES, hydrogens last, from a machine-learned potential, ±0.1 kcal/mol):

**FC[C@@H](c1ccccc1)c1ccc(Cl)cc1**

conformer	shape	energy above the lowest (kcal/mol)
1	F1-C2-C3-C4 171°; C2-C3-C4-C5 -100°; C2-C3-C10-C11 180°	0.00
2	F1-C2-C3-C4 170°; C2-C3-C4-C5 -158°; C2-C3-C10-C11 95°	0.60
3	F1-C2-C3-C4 -71°; C2-C3-C4-C5 -160°; C2-C3-C10-C11 92°	0.68
4	F1-C2-C3-C4 64°; C2-C3-C4-C5 79°; C2-C3-C10-C11 159°	0.86

**FC[C@@H](c1ccccc1)c1cccs1**

conformer	shape	energy above the lowest (kcal/mol)
1	F1-C2-C3-C4 60°; C2-C3-C4-C5 57°; C2-C3-C10-C11 -134°	0.00
2	F1-C2-C3-C4 63°; C2-C3-C4-C5 6°; C2-C3-C10-C11 99°	0.09
3	F1-C2-C3-C4 59°; C2-C3-C4-C5 45°; C2-C3-C10-C11 97°	0.22
4	F1-C2-C3-C4 61°; C2-C3-C4-C5 95°; C2-C3-C10-C11 142°	0.43